Isomers, computed (gas phase, 298.15 K):

C9H11NO2 (±0.02 eV):

isomer	enthalpy above the lowest of these (eV)
NCCOc1cccc(C=O)c1	1.229
COc1ncccc1CC(C)=O	0.838
CC(=O)Cc1cccnc1CO	0.790
CCc1cccnc1C(=O)OC	0.588
CCc1cccnc1OC(C)=O	0.242
CC(C)c1ncccc1C(=O)O	0.000

C12H21Br (±0.02 eV):

isomer	enthalpy above the lowest of these (eV)
CC(C)(C)[C@@]1(Br)CC[C@H]2CC[C@H]2C1	0.620
Br[C@@H]1CCC[C@H]2CCCC[C@@H]2CC1	0.000

C10H16F3N2OPS (±0.012 eV):

isomer	enthalpy above the lowest of these (eV)
CS[C@@]1(P(C)C)NC[C@H](OC(F)(F)F)C[C@@H]1C#N	0.177
CS[C@@]1(P(C)C)NC[C@@H](OC(F)(F)F)C[C@@H]1C#N	0.067
CS[C@@]1(P(C)C)NC[C@H](OC(F)(F)F)C[C@H]1C#N	0.066
CS[C@@]1(P(C)C)NC[C@@H](OC(F)(F)F)C[C@H]1C#N	0.000

C20H28N2OS (±0.015 eV):

isomer	enthalpy above the lowest of these (eV)
C#C[C@@H](C[C@@H](C)[C@]12C[C@@H](C(C)=O)C[C@@H]1CCS2)[C@H](C)n1cccn1	0.615
C#C[C@@H](C[C@@H](C)[C@@]12C[C@H](C(C)=O)C[C@H]1CCS2)[C@H](C)n1cccn1	0.467
C#C[C@@H](C[C@@H](C)[C@@]12C[C@@H](C(C)=O)C[C@@H]1CCS2)[C@@H](C)n1cccn1	0.046
C#C[C@@H](C[C@@H](C)[C@]12C[C@H](C(C)=O)C[C@H]1CCS2)[C@@H](C)n1cccn1	0.000

C6H9ClO2 (±0.008 eV):

isomer	enthalpy above the lowest of these (eV)
CC[C@@H]1C[C@H](Cl)C(=O)O1	0.030
CC[C@@H]1C[C@@H](Cl)C(=O)O1	0.000

C13H17NO3 (±0.012 eV):

isomer	enthalpy above the lowest of these (eV)
O=C(O[C@@H]1CCC[C@H](CO)C1)c1ccccn1	0.023
O=C(O[C@@H]1CCC[C@@H](CO)C1)c1ccccn1	0.000

C8H7NO2 (±0.009 eV):

isomer	enthalpy above the lowest of these (eV)
N#C/C=C(/O)Cc1ccco1	0.049
N#C/C=C(\O)Cc1ccco1	0.000

C12H19NS (±0.03 eV):

isomer	enthalpy above the lowest of these (eV)
C[C@@H](Cc1ccc[nH]1)C[C@@H]1CCSC1	0.063
CC[C@@]1(C#N)CSC[C@@H]2CCC[C@H]2C1	0.031
CCc1c(CN)cccc1SC(C)C	0.000